Conformers (computed, gas phase, atoms numbered as in the SMILES, hydrogens last, ±0.4 kJ/mol)

CC(=O)CCC(=O)C(=O)Cc1cccs1:

| conformer | shape | ΔE (kJ/mol) |
| --- | --- | --- |
| 1 | C1-C2-C4-C5 171°; C2-C4-C5-C6 -66°; C4-C5-C6-O7 -13°; C5-C6-C8-O9 -7°; C6-C8-C10-C11 -79° | 0.00 |
| 2 | C1-C2-C4-C5 -170°; C2-C4-C5-C6 -58°; C4-C5-C6-O7 -54°; C5-C6-C8-O9 25°; C6-C8-C10-C11 179° | 0.62 |
| 3 | C1-C2-C4-C5 -165°; C2-C4-C5-C6 65°; C4-C5-C6-O7 12°; C5-C6-C8-O9 -24°; C6-C8-C10-C11 -72° | 1.09 |
| 4 | C1-C2-C4-C5 164°; C2-C4-C5-C6 46°; C4-C5-C6-O7 -148°; C5-C6-C8-O9 28°; C6-C8-C10-C11 170° | 2.03 |
| 5 | C1-C2-C4-C5 -165°; C2-C4-C5-C6 -46°; C4-C5-C6-O7 150°; C5-C6-C8-O9 -31°; C6-C8-C10-C11 -157° | 2.27 |

O=S(=O)(c1nsc(CO)n1)[C@H]1CCCCO1:

| conformer | shape | ΔE (kJ/mol) |
| --- | --- | --- |
| 1 | O1-S2-C4-N5 -118°; S6-C7-C8-O9 -154°; C7-C8-O9-H19 -37°; O1-S2-C11-C12 72°; S2 on C11 equatorial; hydrogen bond O9-H···N10 2.28 Å | 0.00 |
| 2 | O1-S2-C4-N5 -173°; S6-C7-C8-O9 -152°; C7-C8-O9-H19 -35°; O1-S2-C11-C12 168°; S2 on C11 equatorial; hydrogen bond O9-H···N10 2.26 Å | 4.78 |
| 3 | O1-S2-C4-N5 -160°; S6-C7-C8-O9 147°; C7-C8-O9-H19 37°; O1-S2-C11-C12 -68° | 9.33 |

CC(=O)N[C@H](C#N)Cc1ccccc1:

| conformer | shape | ΔE (kJ/mol) |
| --- | --- | --- |
| 1 | C1-C2-N4-C5 -170°; C2-N4-C5-C6 -159°; N4-C5-C8-C9 53°; C5-C8-C9-C10 83° | 0.00 |
| 2 | C1-C2-N4-C5 -174°; C2-N4-C5-C6 -157°; N4-C5-C8-C9 53°; C5-C8-C9-C10 84° | 0.05 |
| 3 | C1-C2-N4-C5 177°; C2-N4-C5-C6 -111°; N4-C5-C8-C9 56°; C5-C8-C9-C10 -93° | 1.12 |
| 4 | C1-C2-N4-C5 173°; C2-N4-C5-C6 -94°; N4-C5-C8-C9 55°; C5-C8-C9-C10 82° | 1.45 |
| 5 | C1-C2-N4-C5 -178°; C2-N4-C5-C6 -157°; N4-C5-C8-C9 -172°; C5-C8-C9-C10 81° | 3.00 |

COC(=O)[C@H]1S[C@H](SC)C[C@H]1COc1nccs1:

| conformer | shape | ΔE (kJ/mol) |
| --- | --- | --- |
| 1 | C1-O2-C3-O4 3°; O2-C3-C5-S6 85°; S6-C7-S8-C9 58°; C10-C11-C12-O13 -70°; C11-C12-O13-C14 -79° | 0.00 |
| 2 | C1-O2-C3-O4 -3°; O2-C3-C5-S6 145°; S6-C7-S8-C9 167°; C10-C11-C12-O13 50°; C11-C12-O13-C14 175° | 3.15 |
| 3 | C1-O2-C3-O4 -1°; O2-C3-C5-S6 -70°; S6-C7-S8-C9 168°; C10-C11-C12-O13 179°; C11-C12-O13-C14 -173° | 6.03 |
| 4 | C1-O2-C3-O4 -3°; O2-C3-C5-S6 -66°; S6-C7-S8-C9 -67°; C10-C11-C12-O13 -59°; C11-C12-O13-C14 -77° | 6.68 |
| 5 | C1-O2-C3-O4 -2°; O2-C3-C5-S6 -65°; S6-C7-S8-C9 168°; C10-C11-C12-O13 -65°; C11-C12-O13-C14 177° | 8.01 |

COC(=O)[C@H]1S[C@H](SC)C[C@@H]1COc1nccs1:

| conformer | shape | ΔE (kJ/mol) |
| --- | --- | --- |
| 1 | C1-O2-C3-O4 0°; O2-C3-C5-S6 74°; S6-C7-S8-C9 -63°; C10-C11-C12-O13 -58°; C11-C12-O13-C14 -98° | 0.00 |
| 2 | C1-O2-C3-O4 2°; O2-C3-C5-S6 72°; S6-C7-S8-C9 -65°; C10-C11-C12-O13 -59°; C11-C12-O13-C14 -179° | 1.11 |
| 3 | C1-O2-C3-O4 3°; O2-C3-C5-S6 70°; S6-C7-S8-C9 -66°; C10-C11-C12-O13 -62°; C11-C12-O13-C14 97° | 1.59 |
| 4 | C1-O2-C3-O4 0°; O2-C3-C5-S6 93°; S6-C7-S8-C9 -66°; C10-C11-C12-O13 -176°; C11-C12-O13-C14 175° | 3.33 |
| 5 | C1-O2-C3-O4 3°; O2-C3-C5-S6 77°; S6-C7-S8-C9 61°; C10-C11-C12-O13 53°; C11-C12-O13-C14 -177° | 3.60 |

COC(=O)[C@H]1S[C@@H](SC)C[C@H]1COc1nccs1:

| conformer | shape | ΔE (kJ/mol) |
| --- | --- | --- |
| 1 | C1-O2-C3-O4 3°; O2-C3-C5-S6 89°; S6-C7-S8-C9 64°; C10-C11-C12-O13 -66°; C11-C12-O13-C14 -79° | 0.00 |
| 2 | C1-O2-C3-O4 -2°; O2-C3-C5-S6 145°; S6-C7-S8-C9 63°; C10-C11-C12-O13 50°; C11-C12-O13-C14 177° | 2.20 |
| 3 | C1-O2-C3-O4 2°; O2-C3-C5-S6 -42°; S6-C7-S8-C9 62°; C10-C11-C12-O13 50°; C11-C12-O13-C14 178° | 5.69 |
| 4 | C1-O2-C3-O4 -1°; O2-C3-C5-S6 -61°; S6-C7-S8-C9 65°; C10-C11-C12-O13 -62°; C11-C12-O13-C14 -78° | 7.01 |
| 5 | C1-O2-C3-O4 -1°; O2-C3-C5-S6 -63°; S6-C7-S8-C9 64°; C10-C11-C12-O13 -65°; C11-C12-O13-C14 178° | 7.36 |